## Calculated electron affinities of radicals (isolated molecules, 298.15 K, ±3 kJ/mol)

radical                                       anion                                          electron affinity (kJ/mol)
[C]#Cc1ncno1                                  [C-]#Cc1ncno1                                  395.9
[C]#Cc1ncns1                                  [C-]#Cc1ncns1                                  387.2
[C]#Cc1ncon1                                  [C-]#Cc1ncon1                                  363.0
[C]#Cc1nn(C(N)=O)nc1NC1(OC(=O)c2ccccc2)CC1C   [C-]#Cc1nn(C(N)=O)nc1NC1(OC(=O)c2ccccc2)CC1C   358.1
C#Cc1nn(C([NH])=O)nc1NC1(OC(=O)c2ccccc2)CC1C  C#Cc1nn(C([NH-])=O)nc1NC1(OC(=O)c2ccccc2)CC1C  350.5
C#Cc1nn(C(N)=O)nc1[N]C1(OC(=O)c2ccccc2)CC1C   C#Cc1nn(C(N)=O)nc1[N-]C1(OC(=O)c2ccccc2)CC1C   276.2